Conformers, calculated (isolated molecules, atoms numbered as in the SMILES, hydrogens last, ±0.4 kJ/mol)

N=C(C=O)CN

| conformer | shape | ΔE (kJ/mol) |
| --- | --- | --- |
| 1 | N1-C2-C3-O4 -179°; N1-C2-C5-N6 -7°; C2-C5-N6-H11 154°; hydrogen bond N1-H···N6 2.24 Å | 0.0 |
| 2 | N1-C2-C3-O4 -180°; N1-C2-C5-N6 0°; C2-C5-N6-H11 -61° | 5.4 |
| 3 | N1-C2-C3-O4 179°; N1-C2-C5-N6 -1°; C2-C5-N6-H11 57° | 9.6 |
| 4 | N1-C2-C3-O4 0°; N1-C2-C5-N6 0°; C2-C5-N6-H11 -58° | 13.7 |

N=C(CC1CCC1)OCC1CC1

| conformer | shape | ΔE (kJ/mol) |
| --- | --- | --- |
| 1 | N1-C2-C3-C4 106°; C2-C3-C4-C5 -173°; N1-C2-O8-C9 -1°; C2-O8-C9-C10 175°; O8-C9-C10-C11 -152° | 0.0 |
| 2 | N1-C2-C3-C4 -90°; C2-C3-C4-C5 55°; N1-C2-O8-C9 3°; C2-O8-C9-C10 78°; O8-C9-C10-C11 75° | 0.7 |
| 3 | N1-C2-C3-C4 95°; C2-C3-C4-C5 67°; N1-C2-O8-C9 -2°; C2-O8-C9-C10 177°; O8-C9-C10-C11 -82° | 1.1 |
| 4 | N1-C2-C3-C4 91°; C2-C3-C4-C5 53°; N1-C2-O8-C9 0°; C2-O8-C9-C10 -180°; O8-C9-C10-C11 83° | 1.9 |
| 5 | N1-C2-C3-C4 -95°; C2-C3-C4-C5 -56°; N1-C2-O8-C9 2°; C2-O8-C9-C10 173°; O8-C9-C10-C11 -82° | 1.9 |

CCO[C@@]12CC[C@@H](/C=C/C3CCCC3)[C@@H]1N(/C=N/O)CC2

| conformer | shape | ΔE (kJ/mol) |
| --- | --- | --- |
| 1 | C1-C2-O3-C4 -180°; C2-O3-C4-C5 74°; C6-C7-C8-C9 -131°; C8-C9-C10-C11 117°; C15-N16-C17-N18 -144° | 0.0 |
| 2 | C1-C2-O3-C4 -163°; C2-O3-C4-C5 73°; C6-C7-C8-C9 -134°; C8-C9-C10-C11 118°; C15-N16-C17-N18 156° | 2.2 |
| 3 | C1-C2-O3-C4 171°; C2-O3-C4-C5 -177°; C6-C7-C8-C9 -129°; C8-C9-C10-C11 120°; C15-N16-C17-N18 157° | 3.6 |
| 4 | C1-C2-O3-C4 -164°; C2-O3-C4-C5 73°; C6-C7-C8-C9 -128°; C8-C9-C10-C11 -4°; C15-N16-C17-N18 155° | 5.8 |
| 5 | C1-C2-O3-C4 167°; C2-O3-C4-C5 -64°; C6-C7-C8-C9 -3°; C8-C9-C10-C11 119°; C15-N16-C17-N18 157° | 7.6 |

CCO[C@@]12CC[C@@H](/C=C/C3CCCC3)[C@H]1N(/C=N/O)CC2

| conformer | shape | ΔE (kJ/mol) |
| --- | --- | --- |
| 1 | C1-C2-O3-C4 167°; C2-O3-C4-C5 63°; C6-C7-C8-C9 -122°; C8-C9-C10-C11 -123°; C15-N16-C17-N18 -153° | 0.0 |
| 2 | C1-C2-O3-C4 165°; C2-O3-C4-C5 61°; C6-C7-C8-C9 -126°; C8-C9-C10-C11 120°; C15-N16-C17-N18 12° | 2.2 |
| 3 | C1-C2-O3-C4 -163°; C2-O3-C4-C5 81°; C6-C7-C8-C9 -126°; C8-C9-C10-C11 120°; C15-N16-C17-N18 -156° | 4.5 |
| 4 | C1-C2-O3-C4 -171°; C2-O3-C4-C5 75°; C6-C7-C8-C9 -130°; C8-C9-C10-C11 121°; C15-N16-C17-N18 12° | 4.8 |